Distorted molecules: computed positions (Å) and forces (eV/Å, ±0.009); atoms in the order of the SMILES, hydrogens last

**CO[C@@H](NCN)C(=O)O**

Energy above the relaxed shape: 6.369 eV

atom x y z Fx Fy Fz
C1 1.121 1.559 1.812 -2.151 -8.602 5.736
O2 0.755 1.442 0.604 0.994 4.355 -7.202
C3 0.591 0.260 -0.071 -2.219 0.835 -0.386
N4 -0.769 -0.082 0.271 -0.001 -2.074 1.832
C5 -1.179 -1.527 0.243 0.652 4.011 -2.927
N6 -1.603 -1.582 -1.177 -5.995 -5.895 3.815
C7 0.654 0.668 -1.621 0.372 -8.715 7.012
O8 0.715 -0.260 -2.293 -0.384 -7.144 -4.329
O9 0.757 1.723 -2.095 2.142 14.417 2.148
H10 1.216 2.355 2.370 0.825 5.260 1.213
H11 1.920 0.817 2.073 -0.183 0.698 0.004
H12 0.117 1.097 2.352 2.209 0.538 0.080
H13 1.301 -0.536 0.239 -0.322 0.523 -0.550
H14 -1.456 0.469 -0.219 0.070 -0.028 -0.139
H15 -1.966 -1.761 0.916 -0.814 0.159 0.355
H16 -0.331 -2.079 0.489 1.473 -1.143 0.370
H17 -0.951 -1.901 -1.759 4.490 -0.410 -2.821
H18 -1.989 -2.821 -1.118 0.202 4.033 -0.523
H19 1.057 2.246 -1.033 -1.359 -0.815 -3.686

**C=C[C@@H](OC/C=C/S)B(O)O**

Energy above the relaxed shape: 7.969 eV

atom x y z Fx Fy Fz
C1 -1.103 1.354 -1.406 -20.835 -1.120 3.174
C2 -1.458 0.159 -0.961 -6.065 5.847 2.205
C3 -0.404 -0.550 -0.590 5.260 -8.579 3.134
O4 -0.414 -0.957 0.910 -1.245 -4.047 -4.942
C5 0.008 -0.112 1.817 -2.226 8.475 -7.158
C6 1.332 0.317 1.647 4.362 4.994 -1.298
C7 1.796 1.614 1.278 -1.597 -3.664 0.895
S8 3.517 2.092 1.041 -1.289 -1.332 0.532
B9 -0.571 -2.062 -1.447 0.518 1.136 13.363
O10 -0.618 -1.845 -2.611 -2.251 -4.079 -13.334
O11 -0.880 -3.187 -0.750 0.099 -0.942 -4.377
H12 -0.341 1.604 -1.643 16.736 5.248 -5.066
H13 -2.041 2.180 -1.591 2.824 -2.196 0.313
H14 -2.501 0.173 -0.350 2.334 -0.967 -2.000
H15 0.586 -0.144 -0.777 -0.130 0.303 -0.155
H16 -0.220 -0.458 2.632 -1.995 -3.675 8.950
H17 -0.747 0.829 1.655 1.668 -0.982 0.983
H18 2.067 -0.420 1.682 1.294 -1.326 0.327
H19 0.982 2.312 1.073 0.595 0.364 0.141
H20 3.073 3.226 0.620 0.101 1.449 -0.565
H21 -1.013 -2.882 -3.049 1.780 4.461 1.328
H22 -0.928 -3.166 0.149 0.062 0.634 3.553

**C=CC(CP(C)C)(OC)OC**

Energy above the relaxed shape: 10.845 eV

atom x y z Fx Fy Fz
C1 -1.129 2.805 -1.161 1.817 -3.919 2.447
C2 -0.440 1.446 -1.112 -5.746 8.676 0.001
C3 -0.562 0.474 -0.137 -4.364 -0.504 5.171
C4 0.644 0.352 0.562 1.646 -8.759 -3.785
P5 1.803 -0.512 -0.679 -4.168 0.942 -3.154
C6 3.235 -0.259 0.004 8.298 -2.964 6.000
C7 1.782 -2.220 -0.358 -3.785 -0.626 -9.899
O8 -1.158 -0.744 -0.328 0.202 -2.385 -4.002
C9 -2.455 -0.773 -1.011 -1.978 -0.545 2.641
O10 -1.455 0.909 0.929 0.841 11.951 -12.965
C11 -1.613 0.220 1.836 -3.464 -6.647 17.218
H12 -1.763 3.301 -0.218 2.029 -1.616 -2.828
H13 -0.766 3.385 -2.015 -0.661 0.083 0.385
H14 -0.085 1.074 -1.952 2.137 -0.959 -4.025
H15 1.166 1.025 0.937 3.853 7.342 2.430
H16 0.708 -0.344 1.336 -0.963 -1.575 1.385
H17 3.632 0.610 0.325 0.921 3.776 -0.296
H18 4.148 -0.863 -0.391 -1.762 0.980 0.161
H19 3.464 -0.620 1.343 -1.265 0.030 -2.998
H20 1.565 -2.456 0.511 -0.488 -2.569 8.653
H21 2.443 -2.820 -1.043 -0.660 0.566 1.214
H22 0.516 -2.467 -0.745 3.492 0.293 0.394
H23 -2.566 -0.124 -1.919 0.479 -0.767 0.865
H24 -3.251 -0.398 -0.158 1.705 -0.685 -2.304
H25 -2.744 -1.906 -1.170 0.996 2.413 0.001
H26 -2.436 0.801 2.640 0.947 -1.923 -2.163
H27 -0.840 0.330 2.679 0.235 -0.889 -0.712
H28 -1.838 -0.853 1.711 -0.293 0.279 0.166